**Computed bonds broken and formed (gas phase, 298.15 K, bond dissociation enthalpies in kJ/mol, ±2 kJ/mol)**

Cc1cccc(C(=O)CCl)c1 + hydrogen chloride, Cl → dichloromethane, ClCCl + Cc1cccc(C=O)c1: ΔH 53.1 kJ/mol
  broken: C-C in Cc1cccc(C(=O)CCl)c1 331.7, Cl-H in hydrogen chloride, Cl 431.1
  formed: C-Cl in dichloromethane, ClCCl 329.8, C-H in Cc1cccc(C=O)c1 379.9

Cc1cccc(C(=O)CO)c1 + chloromethane, CCl → CC(=O)c1cccc(C)c1 + OCCl: ΔH -6.3 kJ/mol
  broken: C-C in Cc1cccc(C(=O)CO)c1 347.0, C-Cl in chloromethane, CCl 349.7
  formed: C-C in CC(=O)c1cccc(C)c1 354.9, C-Cl in OCCl 348.1

Cc1cccc(C(=O)CS)c1 + hydrogen fluoride, F → O=C(CS)c1cccc(F)c1 + methane, C: ΔH 37.4 kJ/mol
  broken: C-C in Cc1cccc(C(=O)CS)c1 433.1, F-H in hydrogen fluoride, F 570.3
  formed: C-F in O=C(CS)c1cccc(F)c1 528.0, C-H in methane, C 438.0